Isomers (calculated, gas phase, 298.15 K)

C11H11ClO2 (±0.01 eV):

isomer: enthalpy above the lowest of these (eV)
COC(=O)C/C=C/c1cccc(Cl)c1: 0.000
COC(=O)C/C=C\c1cccc(Cl)c1: 0.054

C12H19NO2 (±0.03 eV):

CC(C)C[C@H](O)[C@@H](O)c1ccc(N)cc1: 0.415
OCc1cc[nH]c1COC1CCCCC1: 1.164
COC(CC(C)C)(OC)c1ccncc1: 1.431
CCC(Cc1ccc(N)cc1)(OC)OC: 1.137
CC(C)(C)COCOCc1ccncc1: 1.351
CC(C)(C)C(O)(O)Cc1ccc(N)cc1: 0.000
CO[C@](O)(CN(C)C)c1ccc(C)cc1: 1.198
CCO[C@H](C)[C@@H]1CCOc2[nH]cc(C)c21: 1.392
C=C[C@H]1CC[C@@H](C(C)=O)C[C@@H]1NC(C)=O: 0.328
COC(CCN)(OC)c1ccc(C)cc1: 1.323
COc1ccc(C[C@H](CN)CCO)cc1: 1.290
CC(C)(C)OCCc1cccc(NO)c1: 2.339

C15H22F2N2O3S (±0.014 eV):

NS(=O)(=O)CN(c1ccc(CCO)cc1F)[C@@H]1CC[C@H](F)CC1: 0.000
NS(=O)(=O)CN(c1ccc(CCO)cc1F)[C@@H]1CC[C@@H](F)CC1: 0.039

C9H7NOS (±0.01 eV):

C#C/C=N\C(=O)Cc1cccs1: 0.000
C#C/C=N/C(=O)Cc1cccs1: 0.008

C7H12O4S (±0.01 eV):

CS(=O)(=O)[C@H]1CCC[C@H](C=O)O1: 0.000
CS(=O)(=O)[C@H]1CCC[C@@H](C=O)O1: 0.028

C9H18N4O5S2 (±0.013 eV):

CO[C@H]1C[C@]2(OCSC)O[C@H](NO)N[C@]2(N/C=N/O)S1: 0.062
CO[C@H]1C[C@@]2(OCSC)O[C@H](NO)N[C@@]2(N/C=N/O)S1: 0.000
CO[C@H]1C[C@@]2(OCSC)O[C@H](NO)N[C@]2(N/C=N/O)S1: 0.665
CO[C@H]1C[C@]2(OCSC)O[C@@H](NO)N[C@]2(N/C=N/O)S1: 0.083